Calculated positions (Å) and forces (eV/Å, ±0.009), one bond to hydrogen stretched or pressed. Atoms in the order of the SMILES, hydrogens last

| molecule | bond | relaxed length (Å) | length (Å) | force on H, away from its neighbour (eV/Å) | energy above the relaxed shape (eV) |
| --- | --- | --- | --- | --- | --- |
| COC(=O)[C@@H](CO)CB(O)O | C6–H16 | 1.088 | 1.001 | 3.731 | 0.149 |
| F/C(=C\Cc1ccccc1)C1CC1 | C10–H21 | 1.083 | 0.954 | 6.586 | 0.375 |

**COC(=O)[C@@H](CO)CB(O)O**

| atom | x (Å) | y (Å) | z (Å) | Fx (eV/Å) | Fy (eV/Å) | Fz (eV/Å) |
| --- | --- | --- | --- | --- | --- | --- |
| C1 | -1.625 | -2.736 | -1.475 | -0.002 | 0.008 | 0.005 |
| O2 | -1.442 | -1.528 | -0.726 | -0.009 | -0.013 | -0.009 |
| C3 | -0.233 | -1.391 | -0.170 | 0.017 | 0.010 | -0.016 |
| O4 | 0.633 | -2.233 | -0.268 | -0.021 | 0.016 | 0.003 |
| C5 | -0.084 | -0.072 | 0.546 | -0.005 | -0.099 | -0.022 |
| C6 | 1.076 | -0.147 | 1.535 | -0.197 | -3.028 | -1.773 |
| O7 | 2.329 | -0.301 | 0.899 | 0.035 | -0.027 | -0.033 |
| C8 | 0.108 | 1.054 | -0.479 | 0.005 | 0.008 | -0.021 |
| B9 | 0.055 | 2.496 | 0.155 | 0.028 | 0.029 | -0.032 |
| O10 | 0.706 | 3.577 | -0.370 | 0.010 | -0.023 | -0.019 |
| O11 | -0.709 | 2.698 | 1.263 | -0.009 | 0.011 | 0.030 |
| H12 | -2.650 | -2.705 | -1.828 | 0.004 | 0.000 | -0.008 |
| H13 | -0.930 | -2.770 | -2.311 | -0.005 | -0.001 | 0.008 |
| H14 | -1.462 | -3.602 | -0.840 | 0.001 | -0.003 | 0.001 |
| H15 | -1.006 | 0.113 | 1.099 | -0.005 | 0.001 | 0.007 |
| H16 | 1.118 | 0.709 | 2.053 | 0.166 | 3.198 | 1.914 |
| H17 | 0.899 | -0.961 | 2.244 | -0.011 | -0.050 | -0.048 |
| H18 | 2.283 | -1.145 | 0.439 | 0.017 | -0.022 | -0.022 |
| H19 | -0.690 | 0.998 | -1.227 | 0.008 | 0.001 | 0.009 |
| H20 | 1.049 | 0.898 | -1.011 | -0.005 | -0.003 | 0.004 |
| H21 | 1.263 | 3.356 | -1.117 | -0.026 | 0.008 | 0.026 |
| H22 | -0.691 | 3.615 | 1.547 | 0.004 | -0.020 | -0.005 |

**F/C(=C\Cc1ccccc1)C1CC1**

| atom | x (Å) | y (Å) | z (Å) | Fx (eV/Å) | Fy (eV/Å) | Fz (eV/Å) |
| --- | --- | --- | --- | --- | --- | --- |
| F1 | 0.858 | 2.196 | -0.431 | -0.003 | 0.004 | 0.005 |
| C2 | 0.820 | 1.438 | 0.693 | 0.014 | -0.002 | 0.004 |
| C3 | -0.264 | 0.716 | 0.960 | 0.010 | 0.025 | -0.003 |
| C4 | -1.483 | 0.644 | 0.090 | 0.012 | -0.033 | 0.004 |
| C5 | -1.631 | -0.714 | -0.556 | -0.115 | -0.091 | 0.037 |
| C6 | -2.671 | -1.570 | -0.205 | 0.010 | 0.017 | -0.007 |
| C7 | -2.789 | -2.825 | -0.796 | -0.030 | -0.004 | 0.026 |
| C8 | -1.866 | -3.236 | -1.748 | 0.037 | -0.029 | -0.050 |
| C9 | -0.823 | -2.385 | -2.107 | -0.112 | -0.047 | 0.076 |
| C10 | -0.707 | -1.136 | -1.512 | -4.766 | -3.861 | 1.597 |
| C11 | 2.053 | 1.531 | 1.484 | -0.004 | 0.001 | -0.014 |
| C12 | 2.810 | 2.833 | 1.545 | -0.021 | 0.036 | -0.010 |
| C13 | 3.380 | 1.677 | 0.784 | -0.011 | 0.004 | -0.044 |
| H14 | -0.236 | 0.115 | 1.859 | -0.002 | -0.010 | -0.003 |
| H15 | -2.372 | 0.852 | 0.688 | 0.000 | 0.004 | -0.003 |
| H16 | -1.422 | 1.413 | -0.679 | -0.001 | 0.019 | -0.011 |
| H17 | -3.396 | -1.252 | 0.533 | -0.017 | 0.000 | 0.015 |
| H18 | -3.603 | -3.479 | -0.511 | 0.022 | 0.014 | -0.010 |
| H19 | -1.955 | -4.210 | -2.208 | -0.008 | 0.005 | 0.004 |
| H20 | -0.101 | -2.697 | -2.849 | -0.001 | 0.005 | 0.002 |
| H21 | 0.012 | -0.558 | -1.754 | 4.965 | 3.989 | -1.677 |
| H22 | 2.036 | 0.931 | 2.381 | -0.003 | -0.004 | 0.007 |
| H23 | 3.257 | 3.096 | 2.491 | 0.001 | 0.000 | 0.001 |
| H24 | 2.415 | 3.658 | 0.971 | 0.010 | -0.031 | 0.017 |
| H25 | 3.361 | 1.736 | -0.294 | 0.001 | -0.003 | 0.022 |
| H26 | 4.219 | 1.146 | 1.205 | 0.015 | -0.009 | 0.011 |